**Calculated conformers (isolated molecules, atoms numbered as in the SMILES, hydrogens last, from a machine-learned potential, ±0.1 kcal/mol)**

**C[C@H]([C@H]1C[C@@H](S)C[C@H]1CCO)[C@@H]1CN[C@]2(N)OCC[C@@]2(Br)C[C@H]1C**

conformer: shape, ΔE (kcal/mol)
1: C1-C2-C3-C4 56°; C4-C5-S6-H33 -177°; C7-C8-C9-C10 -159°; C8-C9-C10-O11 59°; C9-C10-O11-H41 -92°; hydrogen bond O11-H···N16 2.03 Å, 0.00
2: C1-C2-C3-C4 66°; C4-C5-S6-H33 -176°; C7-C8-C9-C10 -81°; C8-C9-C10-O11 179°; C9-C10-O11-H41 -61°, 0.74
3: C1-C2-C3-C4 -17°; C4-C5-S6-H33 -177°; C7-C8-C9-C10 -75°; C8-C9-C10-O11 -62°; C9-C10-O11-H41 -66°, 6.14
4: C1-C2-C3-C4 67°; C4-C5-S6-H33 -60°; C7-C8-C9-C10 -94°; C8-C9-C10-O11 61°; C9-C10-O11-H41 -67°, 6.70
5: C1-C2-C3-C4 45°; C4-C5-S6-H33 -176°; C7-C8-C9-C10 -78°; C8-C9-C10-O11 -65°; C9-C10-O11-H41 177°, 8.32

**C[C@H]1C[C@]2(C#N)C[C@H](B(O)O)CN(CO)[C@H]2[C@@H](B(O)O)N1**

1: C7-C8-B9-O10 -21°; C8-B9-O10-H31 3°; C8-B9-O11-H32 -6°; C12-N13-C14-O15 -70°; N13-C14-O15-H37 82°; C1 on C2 axial; C5 on C4 axial; C7 on C4 equatorial; N13 on C16 equatorial; B18 on C17 axial; C3 on C4 equatorial; C5 on C4 axial; B9 on C8 equatorial; C14 on N13 equatorial; C17 on C16 equatorial; hydrogen bond O19-H···N21 2.28 Å; hydrogen bond O20-H···N13 2.16 Å, 0.00
2: C7-C8-B9-O10 33°; C8-B9-O10-H31 177°; C8-B9-O11-H32 -178°; C12-N13-C14-O15 -69°; N13-C14-O15-H37 78°; hydrogen bond O19-H···N13 1.89 Å, 0.63
3: C7-C8-B9-O10 113°; C8-B9-O10-H31 1°; C8-B9-O11-H32 2°; C12-N13-C14-O15 -74°; N13-C14-O15-H37 -167°; hydrogen bond O11-H···O15 1.81 Å; hydrogen bond O19-H···N13 1.90 Å, 3.51
4: C7-C8-B9-O10 -174°; C8-B9-O10-H31 -179°; C8-B9-O11-H32 179°; C12-N13-C14-O15 -84°; N13-C14-O15-H37 -69°; hydrogen bond O15-H···O20 2.19 Å, 5.76
5: C7-C8-B9-O10 164°; C8-B9-O10-H31 -3°; C8-B9-O11-H32 -179°; C12-N13-C14-O15 68°; N13-C14-O15-H37 -178°; hydrogen bond O20-H···N6 2.11 Å, 7.26

**C[C@H]1C[C@]2(C#N)C[C@H](B(O)O)CN(CO)[C@@H]2[C@@H](B(O)O)N1**

1: C7-C8-B9-O10 29°; C8-B9-O10-H31 -1°; C8-B9-O11-H32 -178°; C12-N13-C14-O15 174°; N13-C14-O15-H37 -55°; C1 on C2 equatorial; C5 on C4 equatorial; C7 on C4 axial; N13 on C16 equatorial; B18 on C17 equatorial; C3 on C4 equatorial; C5 on C4 axial; B9 on C8 equatorial; C14 on N13 equatorial; C17 on C16 axial; hydrogen bond O20-H···O15 2.02 Å, 0.00
2: C7-C8-B9-O10 -163°; C8-B9-O10-H31 -178°; C8-B9-O11-H32 178°; C12-N13-C14-O15 -137°; N13-C14-O15-H37 67°; C1 on C2 equatorial; C5 on C4 equatorial; C7 on C4 axial; N13 on C16 equatorial; B18 on C17 equatorial; C3 on C4 equatorial; C5 on C4 axial; B9 on C8 equatorial; C14 on N13 axial; C17 on C16 axial; hydrogen bond O19-H···O15 1.98 Å, 0.99
3: C7-C8-B9-O10 23°; C8-B9-O10-H31 177°; C8-B9-O11-H32 -178°; C12-N13-C14-O15 53°; N13-C14-O15-H37 73°; C1 on C2 equatorial; C5 on C4 equatorial; C7 on C4 axial; N13 on C16 equatorial; B18 on C17 equatorial; C3 on C4 equatorial; C5 on C4 axial; B9 on C8 equatorial; C14 on N13 axial; C17 on C16 axial; hydrogen bond O15-H···N6 2.17 Å, 1.87
4: C7-C8-B9-O10 -99°; C8-B9-O10-H31 -2°; C8-B9-O11-H32 4°; C12-N13-C14-O15 -140°; N13-C14-O15-H37 68°; C1 on C2 equatorial; C5 on C4 equatorial; C7 on C4 axial; N13 on C16 equatorial; B18 on C17 equatorial; C3 on C4 equatorial; C5 on C4 axial; B9 on C8 equatorial; C14 on N13 axial; C17 on C16 axial; hydrogen bond O20-H···O15 2.02 Å, 2.05
5: C7-C8-B9-O10 -108°; C8-B9-O10-H31 -2°; C8-B9-O11-H32 5°; C12-N13-C14-O15 52°; N13-C14-O15-H37 74°; C1 on C2 equatorial; C5 on C4 equatorial; C7 on C4 axial; N13 on C16 equatorial; B18 on C17 equatorial; C3 on C4 equatorial; C5 on C4 axial; B9 on C8 equatorial; C14 on N13 axial; C17 on C16 axial; hydrogen bond O15-H···N6 2.18 Å, 2.17

**C[C@H]1C[C@]2(C#N)C[C@@H](B(O)O)CN(CO)[C@H]2[C@H](B(O)O)N1**

1: C7-C8-B9-O10 137°; C8-B9-O10-H31 -179°; C8-B9-O11-H32 174°; C12-N13-C14-O15 -63°; N13-C14-O15-H37 159°; hydrogen bond O19-H···O15 1.74 Å, 0.00
2: C7-C8-B9-O10 -78°; C8-B9-O10-H31 177°; C8-B9-O11-H32 -17°; C12-N13-C14-O15 -71°; N13-C14-O15-H37 -169°; hydrogen bond O11-H···N13 2.12 Å, 1.32
3: C7-C8-B9-O10 -78°; C8-B9-O10-H31 177°; C8-B9-O11-H32 -17°; C12-N13-C14-O15 -70°; N13-C14-O15-H37 178°; hydrogen bond O11-H···N13 2.12 Å, 3.24
4: C7-C8-B9-O10 -48°; C8-B9-O10-H31 175°; C8-B9-O11-H32 180°; C12-N13-C14-O15 -63°; N13-C14-O15-H37 174°; hydrogen bond O19-H···O15 1.90 Å, 5.83

**C[C@H]1C[C@]2(C(=O)O[C@H]3NCCCS3)NC[C@H](C#N)C[C@@]12Cl**

1: C3-C4-C5-O6 133°; C4-C5-O7-C8 -177°; C5-O7-C8-N9 140°, 0.00
2: C3-C4-C5-O6 120°; C4-C5-O7-C8 -166°; C5-O7-C8-N9 97°, 0.97
3: C3-C4-C5-O6 -45°; C4-C5-O7-C8 168°; C5-O7-C8-N9 78°, 1.52
4: C3-C4-C5-O6 122°; C4-C5-O7-C8 -175°; C5-O7-C8-N9 138°; C3 on C4 equatorial; C5 on C4 axial; C17 on C16 axial; Cl21 on C20 axial; C2 on C20 equatorial; O7 on C8 equatorial, 1.99
5: C3-C4-C5-O6 125°; C4-C5-O7-C8 -167°; C5-O7-C8-N9 -57°; C3 on C4 equatorial; C5 on C4 axial; C17 on C16 axial; Cl21 on C20 axial; C2 on C20 equatorial; O7 on C8 equatorial; hydrogen bond N9-H···O6 2.16 Å, 2.94

**C[C@H]1C[C@]2(C(=O)O[C@@H]3NCCCS3)NC[C@@H](C#N)C[C@]12Cl**

1: C3-C4-C5-O6 -16°; C4-C5-O7-C8 -179°; C5-O7-C8-N9 -143°, 0.00
2: C3-C4-C5-O6 166°; C4-C5-O7-C8 178°; C5-O7-C8-N9 -98°; C3 on C4 axial; C5 on C4 axial; C17 on C16 equatorial; Cl21 on C20 equatorial; C2 on C20 axial; O7 on C8 equatorial, 1.02
3: C3-C4-C5-O6 170°; C4-C5-O7-C8 -180°; C5-O7-C8-N9 -134°; C3 on C4 axial; C5 on C4 axial; C17 on C16 equatorial; Cl21 on C20 equatorial; C2 on C20 axial; O7 on C8 equatorial, 2.84
4: C3-C4-C5-O6 162°; C4-C5-O7-C8 180°; C5-O7-C8-N9 61°; hydrogen bond N9-H···O6 2.14 Å, 3.29